Calculated conformers (isolated molecules, atoms numbered as in the SMILES, hydrogens last, ±0.004 eV)

**NC(=O)c1cnccc1C(=O)Nc1cc(S)nc(Br)n1**

conformer,shape,relative energy (eV)
1,H21-N1-C2-O3 171°; N1-C2-C4-C5 -50°; C8-C9-C10-O11 29°; C9-C10-N12-C13 178°; C10-N12-C13-C14 0°; hydrogen bond N12-H···O3 1.79 Å,0.000
2,H21-N1-C2-O3 0°; N1-C2-C4-C5 150°; C8-C9-C10-O11 -118°; C9-C10-N12-C13 -178°; C10-N12-C13-C14 4°; hydrogen bond N1-H···O11 1.94 Å,0.059
3,H21-N1-C2-O3 -162°; N1-C2-C4-C5 39°; C8-C9-C10-O11 -113°; C9-C10-N12-C13 179°; C10-N12-C13-C14 3°,0.076
4,H21-N1-C2-O3 -177°; N1-C2-C4-C5 -150°; C8-C9-C10-O11 119°; C9-C10-N12-C13 177°; C10-N12-C13-C14 -3°; hydrogen bond N1-H···O11 1.94 Å,0.096
5,H21-N1-C2-O3 4°; N1-C2-C4-C5 123°; C8-C9-C10-O11 -50°; C9-C10-N12-C13 177°; C10-N12-C13-C14 2°,0.106

**CC#C/C=C/OCP(C)C**

conformer,shape,relative energy (eV)
1,C4-C5-O6-C7 0°; C5-O6-C7-P8 -180°; O6-C7-P8-C9 -51°,0.000
2,C4-C5-O6-C7 0°; C5-O6-C7-P8 -180°; O6-C7-P8-C9 -174°,0.060
3,C4-C5-O6-C7 -4°; C5-O6-C7-P8 101°; O6-C7-P8-C9 -48°,0.080
4,C4-C5-O6-C7 -172°; C5-O6-C7-P8 98°; O6-C7-P8-C9 49°,0.080
5,C4-C5-O6-C7 -3°; C5-O6-C7-P8 80°; O6-C7-P8-C9 171°,0.091

**CC#C/C=C\OCP(C)C**

conformer,shape,relative energy (eV)
1,C4-C5-O6-C7 176°; C5-O6-C7-P8 178°; O6-C7-P8-C9 50°,0.000
2,C4-C5-O6-C7 174°; C5-O6-C7-P8 173°; O6-C7-P8-C9 50°,0.001
3,C4-C5-O6-C7 161°; C5-O6-C7-P8 -102°; O6-C7-P8-C9 53°,0.008
4,C4-C5-O6-C7 0°; C5-O6-C7-P8 -180°; O6-C7-P8-C9 -51°,0.020
5,C4-C5-O6-C7 4°; C5-O6-C7-P8 -102°; O6-C7-P8-C9 44°,0.027

**CP(C)N1COCC[C@@H]1N**

conformer,shape,relative energy (eV)
1,C1-P2-N4-C5 -106°; C8-C9-N10-H24 -55°; P2 on N4 axial; N10 on C9 axial,0.000
2,C1-P2-N4-C5 -35°; C8-C9-N10-H24 -178°; P2 on N4 equatorial; N10 on C9 equatorial,0.040
3,C1-P2-N4-C5 -111°; C8-C9-N10-H24 53°; P2 on N4 axial; N10 on C9 axial,0.122
4,C1-P2-N4-C5 151°; C8-C9-N10-H24 63°; P2 on N4 equatorial; N10 on C9 equatorial,0.141

**O=C[C@@H]1CCCS[C@@H]1Cl**

conformer,shape,relative energy (eV)
1,O1-C2-C3-C4 155°; C2 on C3 equatorial; Cl9 on C8 axial,0.000
2,O1-C2-C3-C4 -28°; C2 on C3 axial; Cl9 on C8 equatorial,0.048
3,O1-C2-C3-C4 -14°,0.172
4,O1-C2-C3-C4 -12°,0.216

**O=C[C@@H]1CCCS[C@H]1Cl**

conformer,shape,relative energy (eV)
1,O1-C2-C3-C4 -18°; C2 on C3 axial; Cl9 on C8 axial,0.000
2,O1-C2-C3-C4 151°; C2 on C3 axial; Cl9 on C8 axial,0.033
3,O1-C2-C3-C4 -88°; C2 on C3 equatorial; Cl9 on C8 equatorial,0.099
4,O1-C2-C3-C4 -8°,0.172
5,O1-C2-C3-C4 107°,0.185